## Bond strengths, computed (isolated molecules, 298.15 K, some bonds left out, machine-learned potential, ±2 kJ/mol)

### C=CSC(S)C=C

bond,radicals formed,bond dissociation enthalpy (kJ/mol)
C-S,[CH]=C (vinyl radical) + C=CC([S])S,350.7
C-S,C=C[S] + C=C[CH]S,205.0
C-S,C=C[CH]SC=C + [SH] (sulfanyl radical),232.1
C-C,C=CS[CH]S + [CH]=C (vinyl radical),376.0
C-H,C=[C]SC(S)C=C + [H] (hydrogen atom),434.2
C-H,C=CS[C](S)C=C + [H] (hydrogen atom),326.9
S-H,C=CSC([S])C=C + [H] (hydrogen atom),356.3
C-H,C=[C]C(S)SC=C + [H] (hydrogen atom),455.7
C-H,[CH]=CC(S)SC=C + [H] (hydrogen atom),467.5

### Cc1ccc(C=O)o1

bond,radicals formed,bond dissociation enthalpy (kJ/mol)
C-C,[CH3] (methyl radical) + O=Cc1cc[c]o1,474.9
C-C,Cc1cc[c]o1 + [CH]=O (formyl radical),447.5
C-H,[CH2]c1ccc(C=O)o1 + [H] (hydrogen atom),359.9
C-H,Cc1[c]cc(C=O)o1 + [H] (hydrogen atom),502.2
C-H,Cc1c[c]c(C=O)o1 + [H] (hydrogen atom),503.5
C-H,Cc1ccc([C]=O)o1 + [H] (hydrogen atom),380.5

### O=CC(=O)OC(F)(F)F

bond,radicals formed,bond dissociation enthalpy (kJ/mol)
C-C,[CH]=O (formyl radical) + O=[C]OC(F)(F)F,321.0
C-O,O=[C]C=O + [O]C(F)(F)F,407.3
C-F,O=CC(=O)O[C](F)F + [F] (fluorine atom),531.4
C-H,O=[C]C(=O)OC(F)(F)F + [H] (hydrogen atom),379.3

### C=CCCCCCSC

bond,radicals formed,bond dissociation enthalpy (kJ/mol)
C-C,[CH]=C (vinyl radical) + [CH2]CCCCSC,419.4
C-C,[CH2]C=C (allyl radical) + [CH2]CCCSC,311.7
C-C,[CH2]CC=C + [CH2]CCSC,372.7
C-C,[CH2]CCC=C + [CH2]CSC,368.4
C-C,[CH2]CCCC=C + [CH2]SC,340.5
C-S,[CH2]CCCCC=C + C[S],304.1
C-S,C=CCCCCC[S] + [CH3] (methyl radical),305.3
C-H,[CH]=CCCCCCSC + [H] (hydrogen atom),464.8
C-H,C=[C]CCCCCSC + [H] (hydrogen atom),450.5
C-H,C=C[CH]CCCCSC + [H] (hydrogen atom),357.7
C-H,C=CC[CH]CCCSC + [H] (hydrogen atom),414.3
C-H,C=CCC[CH]CCSC + [H] (hydrogen atom),413.7
C-H,C=CCCC[CH]CSC + [H] (hydrogen atom),407.6
C-H,C=CCCCC[CH]SC + [H] (hydrogen atom),387.4
C-H,[CH2]SCCCCCC=C + [H] (hydrogen atom),390.1